**Calculated heats of reaction (isolated molecules, 298.15 K, from a machine-learned potential, ±0.7 kcal/mol)**

| reaction | type | heat of reaction (kcal/mol) |
| --- | --- | --- |
| CC(=O)c1cc(O)nc(Cl)n1 + NO (hydroxylamine) ⇌ CC(=NO)c1cc(O)nc(Cl)n1 + O (water) | oxime formation | -12.4 |
| CC(=O)c1cc(O)nc(Cl)n1 + O (water) ⇌ CC(O)(O)c1cc(O)nc(Cl)n1 | hydration of the carbonyl group | -5.7 |
| CC(=O)c1cc(O)nc(Cl)n1 + CO (methanol) ⇌ COC(C)(O)c1cc(O)nc(Cl)n1 | addition of methanol to the carbonyl group | -10.1 |
| CC(=O)c1cc(O)nc(Cl)n1 + C (methane) ⇌ CC (ethane) + O=Cc1cc(O)nc(Cl)n1 | exchange of groups with methane | 10.7 |
| CC(=O)c1cc(O)nc(Cl)n1 + ClCl (chlorine) ⇌ O=C(CCl)c1cc(O)nc(Cl)n1 + Cl (hydrogen chloride) | chlorination of a saturated carbon | -23.6 |
| CC(=O)c1cc(O)nc(Cl)n1 + [H][H] (hydrogen) ⇌ CC(O)c1cc(O)nc(Cl)n1 | hydrogenation of the C=O bond | -15.8 |
| CC(=O)c1cc(O)nc(Cl)n1 + CN (methylamine) ⇌ CN=C(C)c1cc(O)nc(Cl)n1 + O (water) | imine formation with methylamine | -2.8 |
| CC(=O)c1cc(O)nc(Cl)n1 + ClCl (chlorine) ⇌ CC(=O)c1nc(Cl)nc(O)c1Cl + Cl (hydrogen chloride) | chlorination of the aromatic ring | -20.7 |